**Computed effects of one substituent (gas phase, 298.15 K, ±0.02 eV)**

Bond dissociation enthalpy

substituent	molecule	product	bond dissociation enthalpy (eV)
dimethylamino	CN(C)CC(=O)NCCO	[CH2]N(C)C + O=[C]NCCO	3.594
acetamido	CC(=O)NCC(=O)NCCO	[CH2]NC(C)=O + O=[C]NCCO	3.683
carboxy	O=C(O)CC(=O)NCCO	[CH2]C(=O)O + O=[C]NCCO	3.700
methoxy	COCC(=O)NCCO	[CH2]OC + O=[C]NCCO	3.753
cyclopropyl	O=C(CC1CC1)NCCO	O=[C]NCCO + [CH2]C1CC1	3.753
acetoxy	CC(=O)OCC(=O)NCCO	[CH2]OC(C)=O + O=[C]NCCO	3.800
ethyl	CCCC(=O)NCCO	[CH2]CC + O=[C]NCCO	3.868
methylsulfonyl	CS(=O)(=O)CC(=O)NCCO	[CH2]S(C)(=O)=O + O=[C]NCCO	4.070

Deprotonation enthalpy

substituent	molecule	product	deprotonation enthalpy (eV)
nitro	C#CCCC(C)[N+](=O)[O-]	C#CCC[C-](C)[N+](=O)[O-]	15.277
formyl	C#CCCC(C)C=O	C#CCC[C-](C)C=O	15.615
acetyl	C#CCCC(C)C(C)=O	C#CCC[C-](C)C(C)=O	15.868
methylsulfonyl	C#CCCC(C)S(C)(=O)=O	C#CCC[C-](C)S(C)(=O)=O	15.873
carboxy	C#CCCC(C)C(=O)O	C#CCC[C-](C)C(=O)O	15.907
methoxycarbonyl	C#CCCC(C)C(=O)OC	C#CCC[C-](C)C(=O)OC	15.984
cyano	C#CCCC(C)C#N	C#CCC[C-](C)C#N	16.149
carbamoyl	C#CCCC(C)C(N)=O	C#CCC[C-](C)C(N)=O	16.172

Loss of water

substituent	molecule	product	reaction enthalpy (eV)
ethyl	CCCC(Br)CO	C=C(Br)CCC + O	0.441
H	CC(Br)CO	C=C(C)Br + O	0.450
methyl	CCC(Br)CO	C=C(Br)CC + O	0.458
vinyl	C=CCC(Br)CO	C=CCC(=C)Br + O	0.460
cyano	N#CCC(Br)CO	C=C(Br)CC#N + O	0.478
fluoro	OCC(Br)CF	C=C(Br)CF + O	0.487
methoxy	COCC(Br)CO	C=C(Br)COC + O	0.492
dimethylamino	CN(C)CC(Br)CO	C=C(Br)CN(C)C + O	0.537